**Calculated effects of one substituent (isolated molecules, 298.15 K, ±2 kJ/mol)**

**Addition of hydrogen cyanide to the carbonyl group with C#N**

substituent: molecule | product | reaction enthalpy (kJ/mol)
- dihydroxyboryl: N#CCC(C=O)CB(O)O | N#CCC(CB(O)O)C(O)C#N | -61
- cyclopropyl: N#CCC(C=O)CC1CC1 | N#CCC(CC1CC1)C(O)C#N | -54
- trifluoromethoxy: N#CCC(C=O)COC(F)(F)F | N#CCC(COC(F)(F)F)C(O)C#N | -55
- 4-(trifluoromethyl)phenyl: N#CCC(C=O)Cc1ccc(C(F)(F)F)cc1 | N#CCC(Cc1ccc(C(F)(F)F)cc1)C(O)C#N | -60
- H: CC(C=O)CC#N | CC(CC#N)C(O)C#N | -58
- phenyl: N#CCC(C=O)Cc1ccccc1 | N#CCC(Cc1ccccc1)C(O)C#N | -60
- trimethylsilyl: C[Si](C)(C)CC(C=O)CC#N | C[Si](C)(C)CC(CC#N)C(O)C#N | -61

**Bond dissociation enthalpy**

substituent: molecule | product | bond dissociation enthalpy (kJ/mol)
- acetamido: CC(=O)Nc1ccccc1OC(C)=O | CC(=O)Nc1cc[c]cc1OC(C)=O + [H] | 475
- bromo: CC(=O)Oc1ccccc1Br | CC(=O)Oc1c[c]ccc1Br + [H] | 475
- acetoxy: CC(=O)Oc1ccccc1OC(C)=O | CC(=O)Oc1c[c]ccc1OC(C)=O + [H] | 475
- methylthio: CSc1ccccc1OC(C)=O | CSc1cc[c]cc1OC(C)=O + [H] | 473
- formyl: CC(=O)Oc1ccccc1C=O | CC(=O)Oc1c[c]ccc1C=O + [H] | 473
- vinyl: C=Cc1ccccc1OC(C)=O | C=Cc1cc[c]cc1OC(C)=O + [H] | 474
- cyano: CC(=O)Oc1ccccc1C#N | CC(=O)Oc1c[c]ccc1C#N + [H] | 474
- nitro: CC(=O)Oc1ccccc1[N+](=O)[O-] | CC(=O)Oc1c[c]ccc1[N+](=O)[O-] + [H] | 474
- mercapto: CC(=O)Oc1ccccc1S | CC(=O)Oc1c[c]ccc1S + [H] | 474
- methoxycarbonyl: COC(=O)c1ccccc1OC(C)=O | COC(=O)c1cc[c]cc1OC(C)=O + [H] | 473
- amino: CC(=O)Oc1ccccc1N | CC(=O)Oc1c[c]ccc1N + [H] | 476
- tert-butyl: CC(=O)Oc1ccccc1C(C)(C)C | CC(=O)Oc1c[c]ccc1C(C)(C)C + [H] | 474
- carbamoyl: CC(=O)Oc1ccccc1C(N)=O | CC(=O)Oc1c[c]ccc1C(N)=O + [H] | 474
- ethynyl: C#Cc1ccccc1OC(C)=O | C#Cc1cc[c]cc1OC(C)=O + [H] | 474
- benzyl: CC(=O)Oc1ccccc1Cc1ccccc1 | CC(=O)Oc1c[c]ccc1Cc1ccccc1 + [H] | 473
- H: CC(=O)Oc1ccccc1 | CC(=O)Oc1c[c]ccc1 + [H] | 472
- cyclopropyl: CC(=O)Oc1ccccc1C1CC1 | CC(=O)Oc1c[c]ccc1C1CC1 + [H] | 473
- methoxy: COc1ccccc1OC(C)=O | COc1cc[c]cc1OC(C)=O + [H] | 476
- acetyl: CC(=O)Oc1ccccc1C(C)=O | CC(=O)Oc1c[c]ccc1C(C)=O + [H] | 473
- dimethylamino: CC(=O)Oc1ccccc1N(C)C | CC(=O)Oc1c[c]ccc1N(C)C + [H] | 475

- H: CCC(Br)C(N)=O | C[CH]C(Br)C(N)=O + [H] | 404
- 4-cyanophenyl: N#Cc1ccc(CCC(Br)C(N)=O)cc1 | N#Cc1ccc(C[CH]C(Br)C(N)=O)cc1 + [H] | 408
- cyclobutyl: NC(=O)C(Br)CCC1CCC1 | NC(=O)C(Br)[CH]CC1CCC1 + [H] | 405
- acetamido: CC(=O)NCCC(Br)C(N)=O | CC(=O)NC[CH]C(Br)C(N)=O + [H] | 416
- phenyl: NC(=O)C(Br)CCc1ccccc1 | NC(=O)C(Br)[CH]Cc1ccccc1 + [H] | 404
- 2-furyl: NC(=O)C(Br)CCc1ccco1 | NC(=O)C(Br)[CH]Cc1ccco1 + [H] | 407
- dimethylamino: CN(C)CCC(Br)C(N)=O | CN(C)C[CH]C(Br)C(N)=O + [H] | 405
- formyl: NC(=O)C(Br)CCC=O | NC(=O)C(Br)[CH]CC=O + [H] | 410